Geometry and vibrations, calculated (gas phase, Å, at the energy minimum):

**NS(=O)(=O)c1cccc(OC=O)c1, C7H7NO4S**

20
NS(=O)(=O)c1cccc(OC=O)c1 C7H7NO4S
N 1.691 0.740 2.417
S 0.363 -0.222 2.410
O -0.534 0.304 3.387
O 0.805 -1.579 2.429
C -0.347 0.072 0.822
C -1.285 1.087 0.669
C -1.830 1.314 -0.588
C -1.436 0.539 -1.673
C -0.504 -0.469 -1.486
O -0.206 -1.267 -2.588
C 1.094 -1.401 -2.942
O 2.028 -0.891 -2.403
C 0.051 -0.726 -0.243
H 1.659 1.411 3.169
H 2.548 0.207 2.385
H -1.587 1.670 1.527
H -2.565 2.093 -0.724
H -1.851 0.697 -2.658
H 1.144 -2.056 -3.814
H 0.761 -1.524 -0.097

Harmonic vibrations (cm^-1): 25, 36, 90, 127, 159, 171, 230, 276, 294, 312, 369, 421, 446, 466, 499, 512, 544, 602, 613, 694, 700, 788, 829, 866, 909, 920, 938, 1000, 1018, 1037, 1087, 1100, 1113, 1144, 1179, 1198, 1242, 1304, 1338, 1405, 1416, 1465, 1515, 1588, 1641, 1642, 1804, 3094, 3199, 3214, 3222, 3230, 3545, 3663
Zero-point energy: 3.858 eV
Entropy at 298.15 K (vibrations below 60 cm^-1 counted as 60): 455.0 J/(mol K)
Rotational constants (GHz): 1.267, 0.483, 0.391

**CS[C@H]1N[C@H]1N(C)C, C5H12N2S**

20
CS[C@H]1N[C@H]1N(C)C C5H12N2S
C 1.480 1.289 -2.860
S 0.150 1.083 -1.659
C 0.709 -0.440 -0.945
N 1.599 -0.442 0.238
C 0.203 -0.858 0.377
N -0.693 -0.001 1.084
C -2.069 -0.260 0.686
C -0.530 -0.181 2.518
H 2.440 1.377 -2.357
H 1.503 0.458 -3.561
H 1.276 2.208 -3.404
H 0.946 -1.206 -1.672
H 1.649 0.521 0.563
H 0.085 -1.928 0.562
H -2.727 0.439 1.200
H -2.389 -1.283 0.935
H -2.175 -0.112 -0.387
H -1.175 0.519 3.045
H 0.503 0.019 2.798
H -0.785 -1.202 2.840

Harmonic vibrations (cm^-1): 49, 86, 112, 163, 195, 235, 245, 260, 330, 358, 391, 514, 579, 724, 744, 787, 880, 916, 978, 993, 1029, 1068, 1098, 1123, 1127, 1178, 1180, 1215, 1258, 1294, 1330, 1340, 1362, 1425, 1444, 1477, 1478, 1492, 1492, 1504, 1506, 1521, 2953, 2956, 3045, 3046, 3084, 3084, 3131, 3133, 3135, 3147, 3151, 3472
Zero-point energy: 4.700 eV
Entropy at 298.15 K (vibrations below 60 cm^-1 counted as 60): 407.5 J/(mol K)
Rotational constants (GHz): 3.435, 1.042, 0.901

**CS[C@H]1N[C@@H]1N(C)C, C5H12N2S**

20
CS[C@H]1N[C@@H]1N(C)C C5H12N2S
C 1.133 0.795 -3.416
S 1.495 -0.396 -2.114
C 0.594 0.382 -0.803
N -0.876 0.439 -0.950
C -0.283 -0.422 0.069
N -0.411 -0.027 1.435
C -1.706 -0.440 1.957
C 0.667 -0.595 2.232
H 1.597 1.757 -3.209
H 1.536 0.394 -4.342
H 0.055 0.906 -3.505
H 1.064 1.239 -0.338
H -1.192 1.285 -0.482
H -0.386 -1.485 -0.149
H -1.819 -1.534 1.965
H -2.500 -0.017 1.344
H -1.819 -0.074 2.975
H 0.575 -0.248 3.260
H 1.626 -0.266 1.836
H 0.648 -1.694 2.235

Harmonic vibrations (cm^-1): 54, 90, 122, 157, 180, 232, 244, 271, 309, 391, 402, 462, 527, 736, 781, 829, 880, 927, 979, 999, 1041, 1048, 1067, 1123, 1132, 1151, 1190, 1219, 1254, 1277, 1319, 1325, 1352, 1431, 1443, 1475, 1478, 1492, 1495, 1505, 1507, 1522, 2962, 2965, 3046, 3073, 3084, 3085, 3131, 3133, 3137, 3150, 3152, 3484
Zero-point energy: 4.700 eV
Entropy at 298.15 K (vibrations below 60 cm^-1 counted as 60): 408.2 J/(mol K)
Rotational constants (GHz): 4.306, 0.850, 0.760

**COCC(=C=O)c1cccs1, C8H8O2S**

19
COCC(=C=O)c1cccs1 C8H8O2S
C 1.598 1.727 -1.371
O 1.396 1.561 0.017
C 0.049 1.729 0.395
C -0.869 0.651 -0.134
C -1.772 1.003 -1.033
O -2.566 1.348 -1.808
C -0.731 -0.730 0.322
C 0.347 -1.270 0.975
C 0.158 -2.643 1.298
C -1.047 -3.123 0.882
S -1.977 -1.904 0.110
H 1.245 2.710 -1.702
H 1.082 0.954 -1.945
H 2.666 1.653 -1.546
H 0.045 1.691 1.484
H -0.315 2.712 0.076
H 1.242 -0.706 1.186
H 0.891 -3.246 1.810
H -1.444 -4.118 0.984

Harmonic vibrations (cm^-1): 28, 51, 87, 104, 130, 189, 206, 273, 334, 410, 452, 490, 504, 564, 595, 660, 688, 698, 762, 845, 863, 914, 926, 967, 1034, 1068, 1101, 1141, 1184, 1217, 1247, 1269, 1304, 1357, 1388, 1423, 1475, 1487, 1494, 1499, 1517, 1574, 2171, 3001, 3006, 3067, 3102, 3148, 3218, 3232, 3258
Zero-point energy: 3.889 eV
Entropy at 298.15 K (vibrations below 60 cm^-1 counted as 60): 437.8 J/(mol K)
Rotational constants (GHz): 1.436, 0.738, 0.528